**Computed conformers of CCc1cccc(S(C)(=O)=O)c1 (gas phase, atoms numbered as in the SMILES, hydrogens last, from a machine-learned potential, ±0.1 kcal/mol)**

conformer: shape | energy above the lowest (kcal/mol)
- 1: C1-C2-C3-C4 90°; C6-C7-S8-C9 91° | 0.00
- 2: C1-C2-C3-C4 -92°; C6-C7-S8-C9 88° | 0.06
- 3: C1-C2-C3-C4 -144°; C6-C7-S8-C9 87° | 0.74